## Computed vibrations of C=CCCNC(C)=O, C6H11NO (isolated molecules, harmonic)

Harmonic vibrations (cm^-1): 32, 49, 61, 99, 132, 246, 321, 398, 431, 456, 474, 608, 641, 667, 826, 882, 928, 942, 1004, 1008, 1020, 1034, 1059, 1132, 1170, 1256, 1270, 1301, 1325, 1364, 1399, 1408, 1457, 1479, 1481, 1493, 1496, 1555, 1694, 1749, 3040, 3056, 3063, 3098, 3131, 3133, 3136, 3143, 3155, 3233, 3650
Zero-point energy: 431.8 kJ/mol
Entropy at 298.15 K (vibrations below 60 cm^-1 counted as 60): 407.7 J/(mol K)
Rotational constants (GHz): 3.224, 1.256, 1.078